# Proton affinities, computed (isolated molecules, 298.15 K, ±2 kJ/mol)

## COC(=O)C(N)C(=O)NCS(C)(=O)=O

ion formed	atom	proton affinity (kJ/mol)
COC(=O)C([NH3+])C(=O)NCS(C)(=O)=O	N	931
COC(=O)C(N)C(=[OH+])NCS(C)(=O)=O	O	903
COC(=O)C(N)C(=O)NCS(C)(=O)=[OH+]	O	872
COC(=[OH+])C(N)C(=O)NCS(C)(=O)=O	O	866

## COC(=O)CNC(=O)C(C)N

ion formed	atom	proton affinity (kJ/mol)
COC(=O)CNC(=O)C(C)[NH3+]	N	940
COC(=O)CNC(=[OH+])C(C)N	O	936

## COC(=O)CNC(=O)C(N)Br

ion formed	atom	proton affinity (kJ/mol)
COC(=O)CNC(=[OH+])C(N)Br	O	894
COC(=O)CNC(=O)C([NH3+])Br	N	887

## COC(=O)CNC(=O)C(N)C#N

ion formed	atom	proton affinity (kJ/mol)
COC(=O)CNC(=[OH+])C(N)C#N	O	884
COC(=O)CNC(=O)C([NH3+])C#N	N	880
COC(=O)CNC(=O)C(N)C#[NH+]	N	811

## COC(=O)CNC(=O)C(N)C(=O)O

ion formed	atom	proton affinity (kJ/mol)
COC(=O)CNC(=O)C([NH3+])C(=O)O	N	918
COC(=O)CNC(=[OH+])C(N)C(=O)O	O	903

## COC(=O)CNC(=O)C(N)C(=O)OC

ion formed	atom	proton affinity (kJ/mol)
COC(=O)CNC(=O)C([NH3+])C(=O)OC	N	936
COC(=O)CNC(=[OH+])C(N)C(=O)OC	O	930

## COC(=O)CNC(=O)C(N)C(C)=O

ion formed	atom	proton affinity (kJ/mol)
COC(=O)CNC(=O)C([NH3+])C(C)=O	N	933
COC(=O)CNC(=[OH+])C(N)C(C)=O	O	914

## COC(=O)CNC(=O)C(N)C(C)C

ion formed	atom	proton affinity (kJ/mol)
COC(=O)CNC(=O)C([NH3+])C(C)C	N	948
COC(=O)CNC(=[OH+])C(N)C(C)C	O	942

## COC(=O)CNC(=O)C(N)C(F)(F)F

ion formed	atom	proton affinity (kJ/mol)
COC(=O)CNC(=[OH+])C(N)C(F)(F)F	O	897
COC(=O)CNC(=O)C([NH3+])C(F)(F)F	N	891

## COC(=O)CNC(=O)C(N)C(N)=O

ion formed	atom	proton affinity (kJ/mol)
COC(=O)CNC(=O)C([NH3+])C(N)=O	N	936
COC(=O)CNC(=O)C(N)C(N)=[OH+]	O	922
COC(=O)CNC(=[OH+])C(N)C(N)=O	O	917

## COC(=O)CNC(=O)C(N)C1CC1

ion formed	atom	proton affinity (kJ/mol)
COC(=O)CNC(=O)C([NH3+])C1CC1	N	947
COC(=O)CNC(=[OH+])C(N)C1CC1	O	938

## COC(=O)CNC(=O)C(N)Cl

ion formed	atom	proton affinity (kJ/mol)
COC(=O)CNC(=O)C([NH3+])Cl	N	891
COC(=O)CNC(=[OH+])C(N)Cl	O	890